Enthalpies of homolysis, calculated (isolated molecules, 298.15 K, some bonds left out, machine-learned potential, ±2 kJ/mol):

**COCC=C=CC[Si](C)(C)C**

bond: radicals formed; enthalpy of homolysis (kJ/mol)
- C-H: [CH2][Si](C)(C)CC=C=CCOC + hydrogen atom ([H]); 424.7
- C-H: [CH2]OCC=C=CC[Si](C)(C)C + hydrogen atom ([H]); 403.1
- C-Si: COCC=C=CC[Si](C)C + methyl radical ([CH3]); 393.0
- C-H: COC[C]=C=CC[Si](C)(C)C + hydrogen atom ([H]); 369.9
- C-H: COCC=C=C[CH][Si](C)(C)C + hydrogen atom ([H]); 368.1
- C-H: COCC=C=[C]C[Si](C)(C)C + hydrogen atom ([H]); 360.9
- C-H: CO[CH]C=C=CC[Si](C)(C)C + hydrogen atom ([H]); 353.6
- C-O: methyl radical ([CH3]) + C[Si](C)(C)CC=C=CC[O]; 351.9
- C-Si: [CH2]C=C=CCOC + C[Si](C)C; 332.5
- C-C: [CH]=C=CCOC + [CH2][Si](C)(C)C; 330.0
- C-C: [CH2]OC + [CH]=C=CC[Si](C)(C)C; 312.4
- C-O: methoxy radical (C[O]) + [CH2]C=C=CC[Si](C)(C)C; 304.9

**COCC=C=CCc1ccco1**

- C-H: COCC=C=CCc1[c]cco1 + hydrogen atom ([H]); 502.2
- C-H: COCC=C=CCc1cc[c]o1 + hydrogen atom ([H]); 501.3
- C-H: COCC=C=CCc1c[c]co1 + hydrogen atom ([H]); 501.3
- C-C: [CH2]C=C=CCOC + [c]1ccco1; 413.7
- C-H: [CH2]OCC=C=CCc1ccco1 + hydrogen atom ([H]); 403.5
- C-H: COCC=C=[C]Cc1ccco1 + hydrogen atom ([H]); 372.3
- C-H: COC[C]=C=CCc1ccco1 + hydrogen atom ([H]); 371.6
- C-H: CO[CH]C=C=CCc1ccco1 + hydrogen atom ([H]); 351.6
- C-O: methyl radical ([CH3]) + [O]CC=C=CCc1ccco1; 351.3
- C-H: COCC=C=C[CH]c1ccco1 + hydrogen atom ([H]); 323.0
- C-C: [CH2]OC + [CH]=C=CCc1ccco1; 317.5
- C-O: methoxy radical (C[O]) + [CH2]C=C=CCc1ccco1; 303.3
- C-C: [CH]=C=CCOC + [CH2]c1ccco1; 267.6

**COCCC=C=CC(=O)OC**

- C-H: [CH2]OC(=O)C=C=CCCOC + hydrogen atom ([H]); 414.6
- C-O: COCCC=C=C[C]=O + methoxy radical (C[O]); 414.1
- C-H: [CH2]OCCC=C=CC(=O)OC + hydrogen atom ([H]); 403.6
- C-H: CO[CH]CC=C=CC(=O)OC + hydrogen atom ([H]); 398.0
- C-H: COCCC=C=[C]C(=O)OC + hydrogen atom ([H]); 385.9
- C-H: COC[CH]C=C=CC(=O)OC + hydrogen atom ([H]); 370.8
- C-O: methoxy radical (C[O]) + [CH2]CC=C=CC(=O)OC; 360.5
- C-H: COCC[C]=C=CC(=O)OC + hydrogen atom ([H]); 359.7
- C-O: methyl radical ([CH3]) + COC(=O)C=C=CCC[O]; 352.3
- C-C: [CH]=C=CCCOC + CO[C]=O; 349.6
- C-C: [CH2]COC + [CH]=C=CC(=O)OC; 333.5
- C-C: [CH2]OC + [CH2]C=C=CC(=O)OC; 311.7

**COCCC=C=CC(F)(F)F**

- C-F: COCCC=C=C[C](F)F + fluorine atom ([F]); 501.2
- C-H: [CH2]OCCC=C=CC(F)(F)F + hydrogen atom ([H]); 404.1
- C-H: CO[CH]CC=C=CC(F)(F)F + hydrogen atom ([H]); 398.2
- C-H: COCCC=C=[C]C(F)(F)F + hydrogen atom ([H]); 397.9
- C-H: COCC[C]=C=CC(F)(F)F + hydrogen atom ([H]); 371.9
- C-H: COC[CH]C=C=CC(F)(F)F + hydrogen atom ([H]); 368.4
- C-C: [CH]=C=CCCOC + F[C](F)F; 366.1
- C-O: methoxy radical (C[O]) + [CH2]CC=C=CC(F)(F)F; 362.4
- C-O: methyl radical ([CH3]) + [O]CCC=C=CC(F)(F)F; 353.2
- C-C: [CH2]COC + [CH]=C=CC(F)(F)F; 345.2
- C-C: [CH2]OC + [CH2]C=C=CC(F)(F)F; 312.9